Bond lengths and angles, computed (gas phase, atoms numbered as in the SMILES, hydrogens last)

C#Cc1ccc(NS(=O)(=O)c2nnnn2C(C)=O)cc1

bond: length (Å)
- C1#C2: 1.207
- C2-C3: 1.430
- C3:C4: 1.398
- C4:C5: 1.387
- C5:C6: 1.392
- C6-N7: 1.426
- N7-S8: 1.625
- S8=O9: 1.413
- S8=O10: 1.418
- S8-C11: 1.786
- C11:N12: 1.305
- N12:N13: 1.370
- N13:N14: 1.278
- N14:N15: 1.359
- N15-C16: 1.432
- C16-C17: 1.492
- C16=O18: 1.200
- C6:C19: 1.394
- C19:C20: 1.386
- C20:C3: 1.398
- N15:C11: 1.364
- C1-H21: 1.062
- C4-H22: 1.080
- C5-H23: 1.078
- N7-H24: 1.014
- C17-H25: 1.088
- C17-H26: 1.088
- C17-H27: 1.084
- C19-H28: 1.082
- C20-H29: 1.080

angle: value (degrees)
- C1-C2-C3: 179.7
- C2-C3-C4: 120.5
- C2-C3-C20: 120.5
- C4-C3-C20: 119.0
- C3-C4-C5: 121.0
- C4-C5-C6: 119.3
- C5-C6-N7: 121.6
- C5-C6-C19: 120.3
- N7-C6-C19: 118.1
- C6-N7-S8: 121.3
- N7-S8-O9: 109.6
- N7-S8-O10: 106.8
- N7-S8-C11: 104.8
- O9-S8-O10: 123.1

O=C(O)Cc1cccc(/C=C/CCl)c1

bond: length (Å)
- O1=C2: 1.202
- C2-O3: 1.349
- C2-C4: 1.507
- C4-C5: 1.511
- C5:C6: 1.395
- C6:C7: 1.389
- C7:C8: 1.389
- C8:C9: 1.397
- C9-C10: 1.467
- C10=C11: 1.337
- C11-C12: 1.484
- C12-Cl13: 1.800
- C9:C14: 1.398
- C14:C5: 1.390
- O3-H15: 0.965
- C4-H16: 1.087
- C4-H17: 1.088
- C6-H18: 1.082
- C7-H19: 1.081
- C8-H20: 1.082
- C10-H21: 1.086
- C11-H22: 1.083
- C12-H23: 1.086
- C12-H24: 1.086
- C14-H25: 1.082

angle: value (degrees)
- O1-C2-O3: 122.9
- O1-C2-C4: 125.4
- O3-C2-C4: 111.7
- C2-C4-C5: 109.6
- C4-C5-C6: 120.7
- C4-C5-C14: 119.7
- C6-C5-C14: 119.6
- C5-C6-C7: 120.0
- C6-C7-C8: 120.1
- C7-C8-C9: 120.8
- C8-C9-C10: 118.9
- C8-C9-C14: 118.5
- C10-C9-C14: 122.7
- C9-C10-C11: 126.6

O=C(O)Cc1cccc(/C=C\CCl)c1

bond: length (Å)
- O1=C2: 1.201
- C2-O3: 1.349
- C2-C4: 1.511
- C4-C5: 1.499
- C5:C6: 1.390
- C6:C7: 1.393
- C7:C8: 1.386
- C8:C9: 1.399
- C9-C10: 1.470
- C10=C11: 1.341
- C11-C12: 1.488
- C12-Cl13: 1.804
- C9:C14: 1.394
- C14:C5: 1.393
- O3-H15: 0.965
- C4-H16: 1.092
- C4-H17: 1.089
- C6-H18: 1.082
- C7-H19: 1.081
- C8-H20: 1.082
- C10-H21: 1.084
- C11-H22: 1.083
- C12-H23: 1.086
- C12-H24: 1.085
- C14-H25: 1.082

angle: value (degrees)
- O1-C2-O3: 122.7
- O1-C2-C4: 126.6
- O3-C2-C4: 110.7
- C2-C4-C5: 113.1
- C4-C5-C6: 121.1
- C4-C5-C14: 119.6
- C6-C5-C14: 119.3
- C5-C6-C7: 120.2
- C6-C7-C8: 120.1
- C7-C8-C9: 120.5
- C8-C9-C10: 119.5
- C8-C9-C14: 118.7
- C10-C9-C14: 121.8
- C9-C10-C11: 126.8

C[S@@](=O)[C@@H]1C(=O)NC(=O)[C@@H]1c1cccs1

bond: length (Å)
- C1-S2: 1.793
- S2=O3: 1.482
- S2-C4: 1.840
- C4-C5: 1.517
- C5=O6: 1.206
- C5-N7: 1.376
- N7-C8: 1.387
- C8=O9: 1.199
- C8-C10: 1.530
- C10-C11: 1.493
- C11:C12: 1.367
- C12:C13: 1.422
- C13:C14: 1.365
- C14:S15: 1.711
- C10-C4: 1.544
- S15:C11: 1.721
- C1-H16: 1.087
- C1-H17: 1.086
- C1-H18: 1.089
- C4-H19: 1.088
- N7-H20: 1.007
- C10-H21: 1.095
- C12-H22: 1.078
- C13-H23: 1.079
- C14-H24: 1.077

angle: value (degrees)
- C1-S2-O3: 107.2
- C1-S2-C4: 97.7
- O3-S2-C4: 105.3
- S2-C4-C5: 108.7
- S2-C4-C10: 108.7
- C5-C4-C10: 104.2
- C4-C5-O6: 127.5
- C4-C5-N7: 106.7
- O6-C5-N7: 125.8
- C5-N7-C8: 114.9
- N7-C8-O9: 125.4
- N7-C8-C10: 106.3
- O9-C8-C10: 128.2
- C8-C10-C11: 114.6

C[S@@](=O)[C@@H]1C(=O)NC(=O)[C@H]1c1cccs1

bond: length (Å)
- C1-S2: 1.791
- S2=O3: 1.480
- S2-C4: 1.832
- C4-C5: 1.519
- C5=O6: 1.205
- C5-N7: 1.376
- N7-C8: 1.385
- C8=O9: 1.199
- C8-C10: 1.532
- C10-C11: 1.496
- C11:C12: 1.366
- C12:C13: 1.423
- C13:C14: 1.364
- C14:S15: 1.713
- C10-C4: 1.538
- S15:C11: 1.724
- C1-H16: 1.086
- C1-H17: 1.089
- C1-H18: 1.087
- C4-H19: 1.088
- N7-H20: 1.008
- C10-H21: 1.091
- C12-H22: 1.080
- C13-H23: 1.078
- C14-H24: 1.076

angle: value (degrees)
- C1-S2-O3: 107.7
- C1-S2-C4: 98.8
- O3-S2-C4: 105.8
- S2-C4-C5: 110.4
- S2-C4-C10: 107.6
- C5-C4-C10: 105.4
- C4-C5-O6: 127.3
- C4-C5-N7: 107.1
- O6-C5-N7: 125.7
- C5-N7-C8: 115.0
- N7-C8-O9: 125.6
- N7-C8-C10: 107.2
- O9-C8-C10: 127.2
- C8-C10-C11: 111.3

CCc1cccc(C(=O)OC[N+](=O)[O-])c1

bond: length (Å)
- C1-C2: 1.528
- C2-C3: 1.504
- C3:C4: 1.396
- C4:C5: 1.390
- C5:C6: 1.388
- C6:C7: 1.394
- C7-C8: 1.477
- C8=O9: 1.200
- C8-O10: 1.372
- O10-C11: 1.383
- C11-N12: 1.513
- N12=O13: 1.212
- N12-O14: 1.219
- C7:C15: 1.394
- C15:C3: 1.391
- C1-H16: 1.089
- C1-H17: 1.090
- C1-H18: 1.089
- C2-H19: 1.091
- C2-H20: 1.090
- C4-H21: 1.083
- C5-H22: 1.081
- C6-H23: 1.079
- C11-H24: 1.085
- C11-H25: 1.083
- C15-H26: 1.082

angle: value (degrees)
- C1-C2-C3: 111.7
- C2-C3-C4: 120.9
- C2-C3-C15: 120.7
- C4-C3-C15: 118.3
- C3-C4-C5: 121.2
- C4-C5-C6: 120.2
- C5-C6-C7: 119.1
- C6-C7-C8: 122.0
- C6-C7-C15: 120.5
- C8-C7-C15: 117.5
- C7-C8-O9: 126.0
- C7-C8-O10: 112.0
- O9-C8-O10: 122.0
- C8-O10-C11: 114.6